Calculated geometry (isolated molecules, Å, at the energy minimum):

O=C(N[C@@H]1CCCCS1)N[C@@]12CCCOCN[C@@H]1CCC2, C15H27N3O2S

48
O=C(N[C@@H]1CCCCS1)N[C@@]12CCCOCN[C@@H]1CCC2
O -1.5471 0.7721 -0.4688
C -0.7269 0.0272 0.0349
N -0.8674 -0.4761 1.3209
C -2.1399 -0.3712 1.9859
C -1.9582 -0.1248 3.4739
C -3.2818 0.0248 4.2167
C -4.1577 -1.2195 4.1312
C -4.5287 -1.5556 2.6965
S -3.0820 -1.9054 1.6672
N 0.4308 -0.3699 -0.5807
C 0.9285 0.2516 -1.8165
C 1.0348 1.7748 -1.6989
C 1.5556 2.3164 -0.3752
C 2.9229 1.8033 0.0331
O 3.8924 2.0255 -0.9767
C 4.3118 0.8555 -1.6623
N 3.4186 0.2616 -2.6010
C 2.2758 -0.5064 -2.1597
C 1.8926 -1.5316 -3.2495
C 0.3705 -1.5866 -3.2772
C -0.0018 -0.1436 -2.9718
H -0.3336 -1.3009 1.5458
H -2.6685 0.4573 1.5156
H -1.3605 0.7822 3.5873
H -1.3861 -0.9534 3.9006
H -3.0797 0.2609 5.2619
H -3.8290 0.8773 3.8030
H -5.0730 -1.0607 4.7057
H -3.6352 -2.0699 4.5746
H -5.0905 -0.7368 2.2428
H -5.1457 -2.4514 2.6431
H 1.1305 -0.7650 0.0244
H 0.0396 2.1864 -1.8636
H 1.6689 2.1346 -2.5104
H 0.8485 2.0933 0.4278
H 1.6084 3.4040 -0.4488
H 2.8851 0.7362 0.2790
H 3.2570 2.3271 0.9304
H 5.2087 1.1643 -2.1939
H 4.5736 0.0874 -0.9269
H 3.2296 0.8472 -3.4001
H 2.6114 -1.0326 -1.2607
H 2.2599 -1.1476 -4.2038
H 2.3774 -2.4923 -3.0852
H -0.0147 -2.2417 -2.4953
H -0.0194 -1.9371 -4.2311
H -1.0440 0.0198 -2.7120
H 0.2386 0.4890 -3.8321

Rotational constants (GHz): 0.589, 0.136, 0.121

CSc1onc(NN)c1OC=O, C5H7N3O3S

19
CSc1onc(NN)c1OC=O
C -3.2988 1.7057 0.5076
S -2.7101 0.0260 0.8027
C -1.0373 0.2371 0.4018
O -0.5413 1.4645 0.2003
N 0.8415 1.3621 -0.0791
C 1.1209 0.0798 -0.0173
N 2.4050 -0.3889 -0.1721
N 3.3841 0.5496 -0.5825
C -0.0477 -0.6809 0.2775
O -0.2118 -2.0237 0.5500
C 0.3099 -2.9095 -0.3194
O 0.9481 -2.6377 -1.2944
H -2.8237 2.4045 1.1880
H -4.3676 1.6713 0.7000
H -3.1188 1.9985 -0.5217
H 2.4441 -1.2254 -0.7338
H 3.6945 1.0357 0.2485
H 2.9445 1.2489 -1.1740
H 0.0645 -3.9177 0.0180

Rotational constants (GHz): 1.279, 0.604, 0.430

C#C[C@@H](CN)OC(C)=O, C6H9NO2

18
C#C[C@@H](CN)OC(C)=O
C 1.8708 2.0098 -0.6819
C 1.3526 0.9287 -0.5636
C 0.7607 -0.3945 -0.3635
C 1.4397 -1.1536 0.7750
N 1.4208 -0.5014 2.0687
O -0.6258 -0.2685 0.0032
C -1.4815 -0.0371 -1.0198
C -2.8776 0.1495 -0.5098
O -1.1399 0.0169 -2.1700
H 2.3168 2.9648 -0.8099
H 0.8235 -0.9622 -1.2916
H 0.9471 -2.1218 0.8617
H 2.4738 -1.3338 0.4826
H 1.8881 0.3947 2.0114
H 0.4658 -0.3153 2.3447
H -2.9490 1.1281 -0.0378
H -3.5731 0.0967 -1.3395
H -3.1129 -0.6009 0.2401

Rotational constants (GHz): 2.339, 1.158, 0.922

CCc1c(P(C)C)cc2conc2c1F, C11H13FNOP

28
CCc1c(P(C)C)cc2conc2c1F
C -1.0013 -1.3647 -2.6766
C 0.2430 -0.6103 -2.2085
C -0.0782 0.3285 -1.0744
C -0.0162 -0.1004 0.3186
P 0.5500 -1.8162 0.6421
C 0.3691 -1.9426 2.4612
C 2.3729 -1.5525 0.5745
C -0.4100 0.7345 1.3276
C -0.8658 2.0430 1.0016
C -1.3243 3.1337 1.6887
O -1.6069 4.1221 0.8364
N -1.3454 3.7277 -0.4719
C -0.9044 2.4888 -0.3509
C -0.5002 1.5863 -1.3713
F -0.5713 2.0036 -2.6408
H -1.4252 -1.9460 -1.8590
H -0.7537 -2.0473 -3.4884
H -1.7577 -0.6671 -3.0333
H 0.6579 -0.0376 -3.0366
H 1.0042 -1.3256 -1.9014
H -0.6829 -1.9156 2.7412
H 0.9124 -1.1658 3.0005
H 0.7684 -2.9122 2.7574
H 2.6874 -1.3179 -0.4408
H 2.6802 -0.7416 1.2352
H 2.8698 -2.4736 0.8787
H -0.3777 0.4243 2.3610
H -1.4940 3.3445 2.7292

Rotational constants (GHz): 0.786, 0.418, 0.300